Computed geometry (gas phase, Å, at the energy minimum)

37
C13H20N2OSi
H -1.0849 -2.4094 0.3542
H -0.6608 -1.1833 -1.8495
C 3.9935 -0.6515 -2.9987
H 5.0402 -0.4825 -3.2260
H 1.3087 0.5611 2.2538
H 3.4384 -0.8020 -3.9260
H 3.8956 -1.5374 -2.3691
C 1.8397 1.6865 -1.2567
H -0.9264 -1.1657 4.4249
H 2.5566 2.4815 -1.1096
H -2.4816 -0.5048 3.9246
C 2.2534 0.5268 -1.9200
H -3.2417 2.3371 -0.4213
H 0.2223 2.7045 -0.3032
O 3.5499 0.5084 -2.3208
H -1.1153 0.5730 4.2132
C -1.4018 -0.3999 3.8102
H -2.4041 2.2591 -1.8228
N -3.3760 -0.9999 -1.2698
H 1.4439 -1.1723 2.5445
H -1.0178 -3.0227 2.0053
Si -0.8850 -0.5721 2.0219
C -1.7734 0.9147 -0.4099
C -1.4305 -2.2341 1.3728
H -2.7673 0.9276 1.4960
C -2.6498 -0.1819 -0.8918
H 1.6334 -1.4043 -2.6547
C 1.3470 -0.5044 -2.1332
H -2.5162 -2.3337 1.3725
C -0.3800 0.7649 -0.9999
C 0.9726 -0.4186 1.9103
C 0.0347 -0.3736 -1.6722
C 0.5402 1.8017 -0.8054
N -2.3165 2.2150 -0.8143
H 1.3368 -0.5576 0.8921
H -1.2403 1.7847 1.4510
C -1.7374 0.8651 1.1276
SMILES: COc1ccc([C@@](N)(C#N)C[Si](C)(C)C)cc1

34
C11H15N5O2S
H -1.7987 2.7130 -1.7050
C 3.1268 -1.2088 1.1795
H -3.7236 1.8214 -1.9506
O 1.7770 0.9397 -2.6425
H 1.1295 -1.2732 3.1255
C -3.0464 -0.7202 0.9166
C -0.5014 -0.6101 1.9035
C -2.1034 0.2290 0.4611
N 3.7479 -0.4779 -3.1065
H -3.3662 -2.3423 2.2598
N -0.8569 0.2653 0.9504
C -1.3521 1.9470 -1.0774
H 3.1400 -1.2786 -3.2072
N 1.8029 0.1971 0.1716
C 0.9169 -0.4826 2.4084
C -3.6462 1.0017 -1.2433
H -3.6774 0.0598 -1.8001
H -0.7768 2.4347 -0.2948
H 4.6725 -0.7370 -2.7874
O 4.0666 1.7123 -2.0615
C -2.6608 -1.6082 1.8962
H -4.0440 -0.7551 0.5110
H -1.0367 -2.2535 3.1749
H 0.9596 0.7017 -0.0689
H -4.5147 1.0448 -0.5871
C 1.9371 -0.5348 1.3190
C -1.3642 -1.5644 2.4114
H 3.5853 -1.8903 1.8745
H -0.6712 1.3483 -1.6893
N -2.4202 1.1567 -0.4901
S 3.0978 0.6781 -2.1665
C 2.8829 -0.0717 -0.5960
N 3.7154 -0.9116 -0.0275
H 1.0027 0.4700 2.9380
SMILES: CN(C)c1cccc(Cc2cnc(S(N)(=O)=O)[nH]2)n1

34
C14H10N8O2
C -1.3355 1.6668 -0.0877
C -2.3440 -0.4201 -0.8945
C -3.5004 0.3065 -1.4213
H 1.9532 -3.4113 0.2959
N 0.9874 0.0002 0.6831
H 1.1682 -1.5638 2.0321
C -1.3635 -3.8337 -0.4756
C -4.5554 -0.3185 -1.9523
H 2.2712 -0.1862 2.2790
N 4.8122 -1.9910 -0.0616
H -4.5912 -1.3967 -2.0050
N -2.3616 -1.7592 -0.9780
C 4.1306 -1.0962 0.5946
N -0.3263 4.9297 0.6257
C -1.3228 -2.3860 -0.4583
C 1.8127 -0.8415 1.5459
H 1.5061 4.7011 0.8554
N 2.8596 -1.5380 0.8435
N -1.3847 -4.9901 -0.4753
C -1.2659 0.2654 -0.3021
H -3.4628 1.3846 -1.3659
C -1.4012 2.8596 0.1129
H 0.9892 1.7332 -0.4949
O 0.7840 4.1058 0.6357
H 4.4799 -0.1275 0.9043
N 3.9732 -3.0773 -0.2632
H -2.3058 4.8308 0.3223
H -5.3905 0.2461 -2.3387
N -0.2256 -1.8530 0.0769
C 1.5521 1.2062 0.2748
O 2.5963 1.6039 0.7281
C 2.8261 -2.7842 0.2795
C -1.3905 4.2603 0.3555
C -0.1741 -0.5261 0.1290
SMILES: C=Cc1nc(C#N)nc(N(C=O)Cn2cnnc2)c1C#C/C=N\O

16
C3H5N5O3
H -0.4907 2.0744 0.7776
H -2.3345 0.5208 1.3709
N 0.5404 0.7249 -0.3682
C -1.6732 0.2858 0.5340
H -2.1441 -1.5767 0.1662
N 1.5536 -1.4403 0.2247
N 0.5603 1.5259 -1.4466
H -2.1345 0.6331 -0.3927
C -0.3552 0.9974 0.7452
C 1.2881 -0.3402 -0.6768
H 0.1280 0.6509 1.6530
N 1.3196 0.9599 -2.3284
O 1.6344 -1.1560 1.4126
N 1.7929 -0.2255 -1.8751
O 1.6901 -2.5374 -0.2728
O -1.3752 -1.0967 0.4765
SMILES: O=[N+]([O-])c1nnnn1CCO